## Calculated enthalpies of isomers (gas phase, 298.15 K, ±1.9 kJ/mol)

### C8H8O2S

isomer: ΔH relative to the lowest isomer listed (kJ/mol)
- O=C/C=C/OCc1cccs1: 127
- O=C(/C=C\S)Cc1ccco1: 110
- O=C/C=C/[C@@H](O)c1cccs1: 107
- O=C[C@@H](O)/C=C/c1cccs1: 98
- O=C(/C=C/CO)c1cccs1: 86
- O=C(/C=C/c1cccs1)CO: 68
- C=CC(=O)OCc1cccs1: 55
- CC(=O)C(=O)Cc1cccs1: 40
- O=C(/C=C\O)Cc1cccs1: 39
- COC(=O)/C=C/c1cccs1: 32
- CC(=O)O/C=C\c1cccs1: 27
- O=C(O)C/C=C/c1cccs1: 0

### C7H9NS

- C=Cc1cscc1CN: 90
- c1scc2c1CCCN2: 31
- CSc1cncc(C)c1: 26
- CNc1ccccc1S: 18
- CCc1ccc(S)cn1: 14
- CCc1ccc(S)nc1: 9
- CCc1cccc(S)n1: 0